# Calculated conformers (gas phase, atoms numbered as in the SMILES, hydrogens last, from a machine-learned potential, ±0.004 eV)

## C#C/C=C\COO

conformer: shape, energy above the lowest (eV)
- 1: C3-C4-C5-O6 -3°; C4-C5-O6-O7 -76°; C5-O6-O7-H13 105°, 0.000
- 2: C3-C4-C5-O6 120°; C4-C5-O6-O7 -73°; C5-O6-O7-H13 95°, 0.014
- 3: C3-C4-C5-O6 136°; C4-C5-O6-O7 -65°; C5-O6-O7-H13 -111°, 0.017
- 4: C3-C4-C5-O6 128°; C4-C5-O6-O7 172°; C5-O6-O7-H13 114°, 0.029
- 5: C3-C4-C5-O6 123°; C4-C5-O6-O7 71°; C5-O6-O7-H13 -123°, 0.029

## C#CC/C=C/COO

- 1: C2-C3-C4-C5 3°; C4-C5-C6-O7 118°; C5-C6-O7-O8 -71°; C6-O7-O8-H16 93°, 0.000
- 2: C2-C3-C4-C5 122°; C4-C5-C6-O7 112°; C5-C6-O7-O8 -73°; C6-O7-O8-H16 89°, 0.024
- 3: C2-C3-C4-C5 2°; C4-C5-C6-O7 114°; C5-C6-O7-O8 70°; C6-O7-O8-H16 -111°, 0.041
- 4: C2-C3-C4-C5 2°; C4-C5-C6-O7 120°; C5-C6-O7-O8 172°; C6-O7-O8-H16 120°, 0.041
- 5: C2-C3-C4-C5 1°; C4-C5-C6-O7 117°; C5-C6-O7-O8 177°; C6-O7-O8-H16 -118°, 0.044

## C=C/C=C/COO

- 1: C1-C2-C3-C4 180°; C3-C4-C5-O6 113°; C4-C5-O6-O7 -72°; C5-O6-O7-H15 91°, 0.000
- 2: C1-C2-C3-C4 -179°; C3-C4-C5-O6 121°; C4-C5-O6-O7 171°; C5-O6-O7-H15 120°, 0.036
- 3: C1-C2-C3-C4 -180°; C3-C4-C5-O6 -18°; C4-C5-O6-O7 -74°; C5-O6-O7-H15 84°, 0.041
- 4: C1-C2-C3-C4 -179°; C3-C4-C5-O6 118°; C4-C5-O6-O7 178°; C5-O6-O7-H15 -115°, 0.044
- 5: C1-C2-C3-C4 -179°; C3-C4-C5-O6 115°; C4-C5-O6-O7 71°; C5-O6-O7-H15 -117°, 0.044

## C=CC/C=C/COO

- 1: C1-C2-C3-C4 -7°; C2-C3-C4-C5 119°; C4-C5-C6-O7 115°; C5-C6-O7-O8 -70°; C6-O7-O8-H18 92°, 0.000
- 2: C1-C2-C3-C4 117°; C2-C3-C4-C5 120°; C4-C5-C6-O7 115°; C5-C6-O7-O8 -72°; C6-O7-O8-H18 90°, 0.011
- 3: C1-C2-C3-C4 -120°; C2-C3-C4-C5 121°; C4-C5-C6-O7 111°; C5-C6-O7-O8 -72°; C6-O7-O8-H18 86°, 0.014
- 4: C1-C2-C3-C4 116°; C2-C3-C4-C5 -11°; C4-C5-C6-O7 -116°; C5-C6-O7-O8 71°; C6-O7-O8-H18 -91°, 0.015
- 5: C1-C2-C3-C4 10°; C2-C3-C4-C5 -115°; C4-C5-C6-O7 115°; C5-C6-O7-O8 -72°; C6-O7-O8-H18 90°, 0.016

## C=CC/C=C\COO

- 1: C1-C2-C3-C4 118°; C2-C3-C4-C5 -118°; C4-C5-C6-O7 98°; C5-C6-O7-O8 -73°; C6-O7-O8-H18 82°, 0.000
- 2: C1-C2-C3-C4 2°; C2-C3-C4-C5 101°; C4-C5-C6-O7 -37°; C5-C6-O7-O8 -69°; C6-O7-O8-H18 104°, 0.003
- 3: C1-C2-C3-C4 10°; C2-C3-C4-C5 -103°; C4-C5-C6-O7 -109°; C5-C6-O7-O8 71°; C6-O7-O8-H18 -90°, 0.021
- 4: C1-C2-C3-C4 116°; C2-C3-C4-C5 108°; C4-C5-C6-O7 109°; C5-C6-O7-O8 -72°; C6-O7-O8-H18 89°, 0.030
- 5: C1-C2-C3-C4 -11°; C2-C3-C4-C5 101°; C4-C5-C6-O7 108°; C5-C6-O7-O8 176°; C6-O7-O8-H18 -113°, 0.069

## CC(=O)C/C=C/COO

- 1: C1-C2-C4-C5 168°; C2-C4-C5-C6 93°; C5-C6-C7-O8 95°; C6-C7-O8-O9 -70°; C7-O8-O9-H19 81°; hydrogen bond O9-H···O3 2.19 Å, 0.000
- 2: C1-C2-C4-C5 -77°; C2-C4-C5-C6 112°; C5-C6-C7-O8 122°; C6-C7-O8-O9 -64°; C7-O8-O9-H19 -117°, 0.083
- 3: C1-C2-C4-C5 -85°; C2-C4-C5-C6 117°; C5-C6-C7-O8 119°; C6-C7-O8-O9 -73°; C7-O8-O9-H19 102°, 0.100
- 4: C1-C2-C4-C5 98°; C2-C4-C5-C6 106°; C5-C6-C7-O8 111°; C6-C7-O8-O9 -70°; C7-O8-O9-H19 90°, 0.102
- 5: C1-C2-C4-C5 -174°; C2-C4-C5-C6 125°; C5-C6-C7-O8 -120°; C6-C7-O8-O9 -178°; C7-O8-O9-H19 113°, 0.115